## Calculated interaction energies (gas phase, molecules kept rigid in the shapes that they have in contact, zero with the same shapes far apart, from a machine-learned potential, ±0.4 kJ/mol)

### CSC=C=CO and pyridine, c1ccncc1, H···N

distance (Å)  energy (kJ/mol)
1.41          -19.8
1.61          -46.3
1.81          -52.2
2.01          -49.1
2.21          -43.0
2.51          -33.0
2.81          -24.6
3.31          -15.0
3.81          -9.3
4.81          -3.9
5.81          -1.8
7.81          -0.6

### C[S@@](=O)CBr and pyridine, c1ccncc1, S···C

distance (Å)  energy (kJ/mol)
3.62          -17.0
3.82          -29.6
4.02          -32.5
4.22          -30.8
4.42          -27.2
4.72          -21.3
5.02          -16.1
5.52          -10.0
6.02          -6.4
7.02          -2.8
8.02          -1.4
10.02         -0.5

### CC(O)(O)C#N and pyridine, c1ccncc1, H···N

distance (Å)  energy (kJ/mol)
1.58          -38.9
1.78          -58.2
1.98          -62.6
2.18          -59.9
2.38          -54.1
2.68          -43.9
2.98          -34.3
3.48          -22.2
3.98          -14.3
4.98          -6.3
5.98          -3.0
7.98          -1.0

### OCC[SiH3] and trimethylamine, CN(C)C, H···N

distance (Å)  energy (kJ/mol)
1.44          -12.1
1.64          -35.0
1.84          -39.9
2.04          -37.4
2.24          -32.2
2.54          -24.1
2.84          -17.4
3.34          -10.1
3.84          -6.1
4.84          -2.6
5.84          -1.2
7.84          -0.4

### pyridine, c1ccncc1 and benzonitrile, N#Cc1ccccc1, C···C

distance (Å)  energy (kJ/mol)
3.09          -11.0
3.29          -18.7
3.49          -20.4
3.69          -19.5
3.89          -17.4
4.19          -13.9
4.49          -10.9
4.99          -7.2
5.49          -4.9
6.49          -2.5
7.49          -1.5
9.49          -0.7

### C#CC[C@@H](O)Cl and furan, c1ccoc1, H···O

distance (Å)  energy (kJ/mol)
1.59          -8.8
1.79          -22.5
1.99          -25.4
2.19          -23.8
2.39          -20.7
2.69          -15.9
2.99          -11.9
3.49          -7.3
3.99          -4.5
4.99          -2.0
5.99          -1.0
7.99          -0.3